**Conformers, calculated (isolated molecules, atoms numbered as in the SMILES, hydrogens last, from a machine-learned potential, ±0.004 eV)**

CS(=O)(=O)/C=N\OC(=O)CC(F)F:

conformer,shape,energy above the lowest (eV)
1,C1-S2-C5-N6 -67°; C5-N6-O7-C8 176°; N6-O7-C8-O9 -8°; O7-C8-C10-C11 21°; C8-C10-C11-F12 180°,0.000
2,C1-S2-C5-N6 61°; C5-N6-O7-C8 -174°; N6-O7-C8-O9 3°; O7-C8-C10-C11 -103°; C8-C10-C11-F12 63°,0.025
3,C1-S2-C5-N6 53°; C5-N6-O7-C8 176°; N6-O7-C8-O9 172°; O7-C8-C10-C11 -171°; C8-C10-C11-F12 -170°,0.060

CS(=O)(=O)/C=N/OC(=O)CC1CC1:

conformer,shape,energy above the lowest (eV)
1,C1-S2-C5-N6 1°; C5-N6-O7-C8 -178°; N6-O7-C8-O9 2°; O7-C8-C10-C11 -166°; C8-C10-C11-C12 86°,0.000
2,C1-S2-C5-N6 1°; C5-N6-O7-C8 -179°; N6-O7-C8-O9 -2°; O7-C8-C10-C11 173°; C8-C10-C11-C12 -86°,0.000
3,C1-S2-C5-N6 -2°; C5-N6-O7-C8 -178°; N6-O7-C8-O9 3°; O7-C8-C10-C11 75°; C8-C10-C11-C12 77°,0.007
4,C1-S2-C5-N6 2°; C5-N6-O7-C8 179°; N6-O7-C8-O9 -3°; O7-C8-C10-C11 -97°; C8-C10-C11-C12 82°,0.008

CS(=O)(=O)/C=N\OC(=O)CC1CC1:

conformer,shape,energy above the lowest (eV)
1,C1-S2-C5-N6 62°; C5-N6-O7-C8 176°; N6-O7-C8-O9 6°; O7-C8-C10-C11 92°; C8-C10-C11-C12 -79°,0.000
2,C1-S2-C5-N6 62°; C5-N6-O7-C8 -174°; N6-O7-C8-O9 7°; O7-C8-C10-C11 -37°; C8-C10-C11-C12 -147°,0.006

CS(=O)(=O)/C=N/OC(=O)CCN:

conformer,shape,energy above the lowest (eV)
1,C1-S2-C5-N6 -1°; C5-N6-O7-C8 -179°; N6-O7-C8-O9 1°; O7-C8-C10-C11 -176°; C8-C10-C11-N12 66°,0.000
2,C1-S2-C5-N6 1°; C5-N6-O7-C8 -178°; N6-O7-C8-O9 2°; O7-C8-C10-C11 -172°; C8-C10-C11-N12 64°,0.033
3,C1-S2-C5-N6 -4°; C5-N6-O7-C8 180°; N6-O7-C8-O9 -179°; O7-C8-C10-C11 178°; C8-C10-C11-N12 -67°,0.063
4,C1-S2-C5-N6 0°; C5-N6-O7-C8 177°; N6-O7-C8-O9 -1°; O7-C8-C10-C11 179°; C8-C10-C11-N12 -177°,0.069
5,C1-S2-C5-N6 -1°; C5-N6-O7-C8 177°; N6-O7-C8-O9 -3°; O7-C8-C10-C11 171°; C8-C10-C11-N12 178°,0.092

CS(=O)(=O)/C=N\OC(=O)CCN:

conformer,shape,energy above the lowest (eV)
1,C1-S2-C5-N6 57°; C5-N6-O7-C8 166°; N6-O7-C8-O9 -6°; O7-C8-C10-C11 69°; C8-C10-C11-N12 -74°; hydrogen bond N12-H···O4 2.20 Å,0.000
2,C1-S2-C5-N6 -60°; C5-N6-O7-C8 -178°; N6-O7-C8-O9 -2°; O7-C8-C10-C11 172°; C8-C10-C11-N12 -65°,0.046
3,C1-S2-C5-N6 65°; C5-N6-O7-C8 168°; N6-O7-C8-O9 -1°; O7-C8-C10-C11 33°; C8-C10-C11-N12 54°; hydrogen bond N12-H···O3 2.26 Å,0.061
4,C1-S2-C5-N6 -60°; C5-N6-O7-C8 -176°; N6-O7-C8-O9 -1°; O7-C8-C10-C11 -176°; C8-C10-C11-N12 66°,0.064

CS(=O)(=O)/C=N/OC(=O)CS(C)(=O)=O:

conformer,shape,energy above the lowest (eV)
1,C1-S2-C5-N6 -3°; C5-N6-O7-C8 -176°; N6-O7-C8-O9 -1°; O7-C8-C10-S11 -103°; C8-C10-S11-C12 -68°,0.000
2,C1-S2-C5-N6 -5°; C5-N6-O7-C8 179°; N6-O7-C8-O9 -2°; O7-C8-C10-S11 -108°; C8-C10-S11-C12 -69°,0.001
3,C1-S2-C5-N6 -6°; C5-N6-O7-C8 -180°; N6-O7-C8-O9 -3°; O7-C8-C10-S11 -105°; C8-C10-S11-C12 -69°,0.001
4,C1-S2-C5-N6 -20°; C5-N6-O7-C8 -168°; N6-O7-C8-O9 174°; O7-C8-C10-S11 89°; C8-C10-S11-C12 69°,0.015